Geometry, computed (gas phase, Å, at the energy minimum)

26
C11H10O3S2
O -2.168 -1.569 2.172
C 2.695 1.982 0.304
C -1.191 0.806 -2.363
C 0.779 1.312 -0.900
S -0.751 -1.440 2.348
C -2.500 0.086 -2.542
H -0.379 -3.696 2.704
H -2.354 -0.992 -2.492
C 2.828 2.679 -0.850
C -0.879 -0.220 -0.091
O -0.746 1.539 -3.227
H 3.391 2.024 1.127
C 1.034 0.328 1.306
H -2.913 0.354 -3.509
H 3.624 3.357 -1.111
O -0.202 -1.012 3.601
H -0.345 -3.304 0.960
H 1.062 -2.905 2.001
H 1.559 0.223 2.246
C -0.019 -2.998 1.950
C -0.145 -0.362 1.092
C -0.429 0.618 -1.101
H -1.811 -0.756 -0.190
H -3.200 0.361 -1.753
C 1.511 1.176 0.301
S 1.550 2.408 -1.984
SMILES: CC(=O)c1cc(S(C)(=O)=O)cc2ccsc12